Computed proton affinities of CSc1nc(C2CC2)co1 (isolated molecules, 298.15 K, from a machine-learned potential, ±2 kJ/mol)

ion formed	atom	proton affinity (kJ/mol)
CSc1[nH+]c(C2CC2)co1	N	923.3
C[SH+]c1nc(C2CC2)co1	S	790.1